## Electron affinities of radicals, computed (isolated molecules, 298.15 K, machine-learned potential, ±2 kJ/mol)

radical: anion, electron affinity (kJ/mol)
- CC[CH]S(=O)(=O)NC: CC[CH-]S(=O)(=O)NC, 187.0
- CC[CH]S(=O)(=O)NCC(=O)OC: CC[CH-]S(=O)(=O)NCC(=O)OC, 196.6
- CCCS(=O)(=O)N[CH]C#N: CCCS(=O)(=O)N[CH-]C#N, 210.9
- CCCS(=O)(=O)N[CH]C(=O)OC: CCCS(=O)(=O)N[CH-]C(=O)OC, 213.7
- CCCS(=O)(=O)N[CH]C(=O)O: CCCS(=O)(=O)N[CH-]C(=O)O, 223.4
- CC[CH]S(=O)(=O)NCC#N: CC[CH-]S(=O)(=O)NCC#N, 231.3
- CC[CH]S(=O)(=O)NCC(=O)O: CC[CH-]S(=O)(=O)NCC(=O)O, 245.3
- CCCS(=O)(=O)[N]C: CCCS(=O)(=O)[N-]C, 275.5
- CCCS(=O)(=O)[N]CC(=O)OC: CCCS(=O)(=O)[N-]CC(=O)OC, 315.2
- CCCS(=O)(=O)[N]CC#N: CCCS(=O)(=O)[N-]CC#N, 350.0
- CCCS(=O)(=O)[N]CC(=O)O: CCCS(=O)(=O)[N-]CC(=O)O, 364.4
- CCCS(=O)(=O)NCC([O])=O: CCCS(=O)(=O)NCC(=O)[O-], 419.8